Calculated acidities of CC(=O)c1ccc2ccc(N(C)C)nc2c1 (gas phase, 298.15 K, machine-learned potential, ±0.6 kcal/mol):

ion formed,atom,deprotonation enthalpy (kcal/mol)
[CH2-]C(=O)c1ccc2ccc(N(C)C)nc2c1,C,362.6